**Electron affinities of radicals, computed (isolated molecules, 298.15 K, machine-learned potential, ±3 kJ/mol)**

radical,anion,electron affinity (kJ/mol)
[CH2]C(=O)CCOC=Cc1ccc(C(F)(F)F)cc1,[CH2-]C(=O)CCOC=Cc1ccc(C(F)(F)F)cc1,238.8
CC(=O)[CH]COC=Cc1ccc(C(F)(F)F)cc1,CC(=O)[CH-]COC=Cc1ccc(C(F)(F)F)cc1,262.0